## Computed effects of one substituent (gas phase, 298.15 K, machine-learned potential, ±0.02 eV)

### Bond dissociation enthalpy

substituent	molecule	product	bond dissociation enthalpy (eV)
chloro	COC(Cl)NC(=O)c1ccccc1	COC(Cl)N[C]=O + [c]1ccccc1	4.449
methyl	COC(C)NC(=O)c1ccccc1	COC(C)N[C]=O + [c]1ccccc1	4.365
methylsulfonyl	COC(NC(=O)c1ccccc1)S(C)(=O)=O	COC(N[C]=O)S(C)(=O)=O + [c]1ccccc1	4.415
methoxycarbonyl	COC(=O)C(NC(=O)c1ccccc1)OC	COC(=O)C(N[C]=O)OC + [c]1ccccc1	4.417
dimethylamino	COC(NC(=O)c1ccccc1)N(C)C	COC(N[C]=O)N(C)C + [c]1ccccc1	4.382

substituent	molecule	product	bond dissociation enthalpy (eV)
dimethylamino	CN(C)c1cc(C=O)ccn1	CN(C)c1cc(C=O)c[c]n1 + [H]	4.633
methylthio	CSc1cc(C=O)ccn1	CSc1cc(C=O)c[c]n1 + [H]	4.695
chloro	O=Cc1ccnc(Cl)c1	O=Cc1c[c]nc(Cl)c1 + [H]	4.726
bromo	O=Cc1ccnc(Br)c1	O=Cc1c[c]nc(Br)c1 + [H]	4.727
formyl	O=Cc1ccnc(C=O)c1	O=Cc1c[c]nc(C=O)c1 + [H]	4.717

### Deprotonation enthalpy

substituent	molecule	product	deprotonation enthalpy (eV)
acetoxy	CC(=O)OCOC(=O)CN(C)C	CC(=O)OCOC(=O)[CH-]N(C)C	15.643
hydroxy	CN(C)CC(=O)OCO	CN(C)[CH-]C(=O)OCO	15.623
methyl	CCOC(=O)CN(C)C	CCOC(=O)[CH-]N(C)C	16.034
methoxymethyl	COCCOC(=O)CN(C)C	COCCOC(=O)[CH-]N(C)C	15.905
mercapto	CN(C)CC(=O)OCS	CN(C)[CH-]C(=O)OCS	15.742